A relaxed molecule, computed positions (Å). Atoms in no particular order

H1: at (2.807, -0.976, 1.551)
H2: at (-1.264, -1.700, 0.452)
C3: at (2.909, 0.070, 1.277)
C4: at (-1.659, 0.281, -0.330)
C5: at (0.692, 0.282, 0.597)
C6: at (-0.231, 0.727, -0.523)
H7: at (2.738, 0.691, 2.152)
O8: at (-1.096, 2.837, -0.510)
H9: at (-2.860, -1.513, -0.259)
C10: at (-1.811, -1.242, -0.371)
N11: at (-0.060, 2.237, -0.597)
O12: at (0.307, -0.109, 1.669)
C13: at (-1.322, -1.804, -1.630)
H14: at (3.885, 0.264, 0.850)
O15: at (1.968, 0.404, 0.245)
N16: at (-0.908, -2.202, -2.634)
H17: at (-2.274, 0.735, -1.106)
H18: at (0.201, 0.382, -1.467)
H19: at (-2.025, 0.639, 0.630)

Bonds of each atom but hydrogen, with their lengths:
C3: H1 1.086, H7 1.087, H14 1.083, O15 1.436
C4: C6 1.508, C10 1.531, H17 1.089, H19 1.088
C5: C6 1.518, O12 1.204, O15 1.329
C6: C4 1.508, C5 1.518, N11 1.521, H18 1.094
O8: N11 1.200
C10: H2 1.089, C4 1.531, H9 1.089, C13 1.463
N11: C6 1.521, O8 1.200
O12: C5 1.204
C13: C10 1.463, N16 1.157
O15: C3 1.436, C5 1.329
N16: C13 1.157

Double bonds: C5=O12, O8=N11
Triple bond: C13#N16

SMILES: COC(=O)[C@@H](CCC#N)N=O

Atoms in the order of the SMILES: C3, O15, C5, O12, C6, C4, C10, C13, N16, N11, O8